Enthalpies of homolysis (computed, isolated molecules, 298.15 K, ±0.02 eV)

CC(=O)ON1CCC(CN)CC1:

| bond | radicals formed | enthalpy of homolysis (eV) |
| --- | --- | --- |
| N-O | CC([O])=O + NCC1CC[N]CC1 | 2.400 |
| C-O | C[C]=O + NCC1CCN([O])CC1 | 2.878 |
| C-C | CC(=O)ON1CC[CH]CC1 + [CH2]N | 3.558 |
| C-N | [CH2]C1CCN(OC(C)=O)CC1 + [NH2] | 3.725 |
| C-C | [CH3] + NCC1CCN(O[C]=O)CC1 | 3.966 |
| C-H | CC(=O)ON1CCC([CH]N)CC1 + [H] | 4.001 |
| C-H | CC(=O)ON1[CH]CC(CN)CC1 + [H] | 4.142 |
| C-H | CC(=O)ON1CC[C](CN)CC1 + [H] | 4.242 |
| C-H | [CH2]C(=O)ON1CCC(CN)CC1 + [H] | 4.275 |
| N-H | CC(=O)ON1CCC(C[NH])CC1 + [H] | 4.303 |
| C-H | CC(=O)ON1C[CH]C(CN)CC1 + [H] | 4.351 |

CC(=O)ON1CCC(Cl)CC1:

| bond | radicals formed | enthalpy of homolysis (eV) |
| --- | --- | --- |
| N-O | CC([O])=O + ClC1CC[N]CC1 | 2.354 |
| C-O | C[C]=O + [O]N1CCC(Cl)CC1 | 2.851 |
| C-Cl | CC(=O)ON1CC[CH]CC1 + [Cl] | 3.687 |
| C-C | [CH3] + O=[C]ON1CCC(Cl)CC1 | 3.973 |
| C-H | CC(=O)ON1[CH]CC(Cl)CC1 + [H] | 4.108 |
| C-H | CC(=O)ON1CC[C](Cl)CC1 + [H] | 4.205 |
| C-H | [CH2]C(=O)ON1CCC(Cl)CC1 + [H] | 4.238 |
| C-H | CC(=O)ON1C[CH]C(Cl)CC1 + [H] | 4.358 |